# Bond strengths, computed (gas phase, 298.15 K, from a machine-learned potential, ±0.5 kcal/mol)

## NCNS(=O)(=O)c1ccccc1

| bond | radicals formed | bond dissociation enthalpy (kcal/mol) |
| --- | --- | --- |
| C-N | [NH2] + [CH2]NS(=O)(=O)c1ccccc1 | 84.3 |
| C-N | [CH2]N + [NH]S(=O)(=O)c1ccccc1 | 85.4 |
| N-S | [NH]CN + O=[S](=O)c1ccccc1 | 73.9 |
| C-S | NCN[S](=O)=O + [c]1ccccc1 | 84.1 |
| N-H | [NH]CNS(=O)(=O)c1ccccc1 + [H] | 102.4 |
| C-H | N[CH]NS(=O)(=O)c1ccccc1 + [H] | 93.6 |
| N-H | NC[N]S(=O)(=O)c1ccccc1 + [H] | 101.4 |
| C-H | NCNS(=O)(=O)c1[c]cccc1 + [H] | 114.6 |
| C-H | NCNS(=O)(=O)c1c[c]ccc1 + [H] | 113.9 |
| C-H | NCNS(=O)(=O)c1cc[c]cc1 + [H] | 113.2 |

## CC(=O)CC1NC1[SiH3]

| bond | radicals formed | bond dissociation enthalpy (kcal/mol) |
| --- | --- | --- |
| C-C | [CH3] + O=[C]CC1NC1[SiH3] | 84.6 |
| C-C | C[C]=O + [CH2]C1NC1[SiH3] | 80.5 |
| C-C | [CH2]C(C)=O + [SiH3]C1[CH]N1 | 90.7 |
| C-Si | CC(=O)CC1[CH]N1 + [SiH3] | 89.6 |
| C-H | [CH2]C(=O)CC1NC1[SiH3] + [H] | 95.9 |
| C-H | CC(=O)[CH]C1NC1[SiH3] + [H] | 88.6 |
| C-H | CC(=O)C[C]1NC1[SiH3] + [H] | 103.5 |
| N-H | CC(=O)CC1[N]C1[SiH3] + [H] | 93.1 |
| C-H | CC(=O)CC1N[C]1[SiH3] + [H] | 98.3 |
| Si-H | CC(=O)CC1NC1[SiH2] + [H] | 91.6 |

## CCC=Cc1cccc(N)c1

| bond | radicals formed | bond dissociation enthalpy (kcal/mol) |
| --- | --- | --- |
| C-C | [CH3] + [CH2]C=Cc1cccc(N)c1 | 70.5 |
| C-C | [CH2]C + [CH]=Cc1cccc(N)c1 | 100.2 |
| C-C | [CH]=CCC + Nc1c[c]ccc1 | 116.6 |
| C-N | CCC=Cc1c[c]ccc1 + [NH2] | 103.9 |
| C-H | [CH2]CC=Cc1cccc(N)c1 + [H] | 101.5 |
| C-H | C[CH]C=Cc1cccc(N)c1 + [H] | 79.8 |
| C-H | CC[C]=Cc1cccc(N)c1 + [H] | 107.8 |
| C-H | CCC=[C]c1cccc(N)c1 + [H] | 104.1 |
| C-H | CCC=Cc1[c]ccc(N)c1 + [H] | 113.0 |
| C-H | CCC=Cc1c[c]cc(N)c1 + [H] | 112.3 |
| C-H | CCC=Cc1cc[c]c(N)c1 + [H] | 113.4 |
| N-H | CCC=Cc1cccc([NH])c1 + [H] | 90.7 |
| C-H | CCC=Cc1[c]c(N)ccc1 + [H] | 112.6 |